## Calculated deprotonation enthalpies (isolated molecules, 298.15 K, ±0.02 eV)

### COC(CCC(=O)O)=NCF

| ion formed | atom | deprotonation enthalpy (eV) |
| --- | --- | --- |
| COC(CCC(=O)[O-])=NCF | O | 14.613 |
| COC(C[CH-]C(=O)O)=NCF | C | 15.454 |

### COC(CCF)=NCCC(=O)O

| ion formed | atom | deprotonation enthalpy (eV) |
| --- | --- | --- |
| COC(CCF)=NCCC(=O)[O-] | O | 14.762 |
| COC(CCF)=NC[CH-]C(=O)O | C | 15.786 |

### COC(CCO)=NCOC(F)(F)F

| ion formed | atom | deprotonation enthalpy (eV) |
| --- | --- | --- |
| COC(CC[O-])=NCOC(F)(F)F | O | 15.573 |

### COC(CCc1ccccc1)=NCC#N

| ion formed | atom | deprotonation enthalpy (eV) |
| --- | --- | --- |
| COC(CCc1ccccc1)=N[CH-]C#N | C | 15.578 |